Distorted molecules: computed positions (bohr), displacements from the relaxed shape (bohr), forces (hartree/bohr, ±0.00018) and work on the way back, half of force times distance (hartree); atoms in the order of the SMILES, hydrogens last

O=C(O)CSSC[SiH3]

atom x y z dx dy dz Fx Fy Fz work
O1 -2.007 -3.241 -0.597 0.256 -0.346 0.154 -0.0745 -0.0024 -0.0767 0.0150
C2 -1.986 -2.413 1.443 -0.248 0.221 -0.005 0.2760 -0.1160 -0.0973 0.0468
O3 -2.904 -1.622 3.215 0.488 0.150 0.039 -0.2682 0.1057 0.1380 0.0548
C4 0.870 -3.031 2.643 0.059 0.094 0.057 -0.0509 0.0649 -0.0733 0.0005
S5 2.823 -0.559 2.779 0.082 -0.283 0.329 0.0475 0.0403 -0.0302 0.0087
S6 4.171 -0.358 -0.963 0.112 -0.108 0.185 0.0041 0.0087 0.0074 -0.0004
C7 1.963 1.540 -2.743 0.350 0.308 0.299 -0.1372 -0.1796 0.3092 0.0054
Si8 0.022 3.802 -1.116 0.219 -0.040 0.343 -0.0367 0.0314 -0.0875 0.0197
H9 -5.024 -1.558 2.395 -0.093 -0.171 0.120 0.0492 0.0114 0.0412 0.0008
H10 0.672 -3.585 4.338 0.030 0.013 -0.241 -0.0207 -0.0314 0.1371 0.0170
H11 1.149 -4.648 1.780 -0.620 -0.032 0.229 0.0425 -0.0720 -0.0586 0.0187
H12 2.284 1.926 -4.217 -0.352 -0.110 0.428 0.1238 0.1151 -0.3611 0.1054
H13 0.393 -0.187 -4.028 0.065 0.027 -0.283 0.0258 0.0408 0.0498 0.0057
H14 1.404 5.737 -0.115 -0.144 0.172 0.023 0.0252 0.0323 0.0282 -0.0013
H15 -1.816 2.635 0.223 0.270 -0.222 -0.109 -0.0365 -0.0209 0.0380 0.0047
H16 -1.822 5.459 -3.500 -0.282 0.222 -0.028 0.0306 -0.0283 0.0360 0.0080

Sum of the work: 0.3095 hartree. Energy above the relaxed shape: 0.3449 hartree

CC(=O)C[C@@H]1C[C@@H]1/C=C/N

atom x y z dx dy dz Fx Fy Fz work
C1 2.068 -2.926 4.794 -0.057 0.024 0.029 0.0410 -0.0818 0.0068 0.0021
C2 1.202 -3.132 2.104 -0.067 0.012 0.050 -0.0058 0.0048 -0.0096 0.0000
O3 -0.255 -4.749 1.385 -0.002 -0.034 0.005 0.0044 0.0024 0.0011 0.0000
C4 2.275 -1.106 0.344 -0.137 0.144 0.106 0.0733 -0.0863 -0.0371 0.0132
C5 1.540 -1.427 -2.421 0.121 0.051 -0.017 -0.0222 -0.0060 0.0198 0.0017
C6 1.211 0.740 -4.194 -0.130 -0.093 -0.137 0.0296 0.0634 0.0785 0.0102
C7 -1.038 -0.307 -2.941 0.045 -0.029 0.130 -0.0333 -0.0434 -0.0567 0.0038
C8 -2.630 0.954 -1.056 -0.007 -0.050 0.062 0.0789 0.0226 -0.0733 0.0031
C9 -2.547 3.378 -0.811 0.063 -0.114 -0.122 -0.0377 0.0688 0.0522 0.0083
N10 -3.999 4.622 1.262 -0.119 -0.093 -0.018 0.0819 0.0051 -0.0538 0.0046
H11 1.643 -1.171 5.454 0.031 -0.068 -0.067 -0.0116 0.0514 0.0233 0.0027
H12 1.188 -4.477 6.031 -0.063 -0.049 0.146 0.0111 0.0257 -0.0209 0.0025
H13 4.268 -3.191 4.940 0.092 -0.087 0.065 -0.0416 0.0067 -0.0052 0.0024
H14 2.084 0.646 1.062 0.047 0.011 0.068 -0.0134 0.0616 0.0218 -0.0008
H15 4.489 -1.488 0.481 0.022 -0.008 0.192 -0.0392 0.0086 -0.0004 0.0005
H16 1.823 -3.235 -3.333 0.020 0.027 -0.012 0.0038 -0.0018 0.0087 0.0000
H17 1.948 2.553 -3.282 -0.051 -0.026 -0.057 -0.0110 -0.0223 -0.0155 -0.0010
H18 1.815 0.663 -6.027 0.060 0.032 0.017 0.0008 -0.0104 -0.0462 0.0005
H19 -2.178 -1.468 -4.362 -0.013 -0.120 0.075 0.0136 0.0123 0.0248 -0.0001
H20 -3.825 -0.054 -0.121 -0.011 0.150 -0.160 -0.0699 -0.0649 0.0609 0.0094
H21 -1.411 4.629 -1.981 0.042 -0.102 -0.149 -0.0027 -0.0019 0.0073 0.0005
H22 -4.607 6.317 0.862 -0.097 -0.134 0.037 -0.0073 0.0265 -0.0092 0.0016
H23 -5.284 3.672 2.069 -0.008 -0.003 0.015 -0.0427 -0.0413 0.0228 -0.0004

Sum of the work: 0.0649 hartree. Energy above the relaxed shape: 0.0649 hartree

C#CC[C@@H](Br)C[C@@H]1CO1

atom x y z dx dy dz Fx Fy Fz work
C1 -5.429 2.214 -1.072 -0.085 0.040 -0.036 0.1037 0.0078 -0.0153 0.0040
C2 -3.109 2.412 -1.407 0.000 0.005 0.001 -0.0704 -0.0084 0.0107 0.0000
C3 -0.402 2.536 -1.883 0.000 -0.068 0.042 0.0064 0.0462 -0.0274 0.0021
C4 0.652 0.020 -2.693 -0.023 -0.002 -0.053 0.0042 -0.0156 0.0055 0.0002
Br5 4.178 0.549 -3.836 0.032 0.055 0.004 -0.0063 -0.0019 0.0016 0.0001
C6 0.595 -1.889 -0.490 -0.016 0.026 0.028 0.0208 -0.0245 -0.0287 0.0009
C7 2.123 -1.240 1.773 0.007 -0.039 -0.001 0.0053 0.0188 0.0017 0.0003
C8 1.208 -1.869 4.287 -0.056 0.032 -0.017 0.0425 0.0025 0.0202 0.0013
O9 1.029 0.682 3.411 0.036 0.046 -0.007 -0.0027 -0.0108 0.0006 0.0003
H10 -7.319 1.973 -0.768 -0.009 -0.032 -0.079 -0.0353 -0.0027 0.0057 0.0000
H11 0.573 3.404 -0.239 -0.001 0.062 0.032 -0.0035 -0.0117 -0.0095 0.0005
H12 -0.075 3.919 -3.545 0.021 0.002 -0.065 -0.0064 -0.0191 0.0263 0.0009
H13 -0.333 -0.714 -4.408 -0.017 -0.004 -0.126 0.0075 0.0057 0.0170 0.0011
H14 1.303 -3.774 -1.200 0.008 -0.053 0.039 -0.0075 0.0180 0.0053 0.0004
H15 -1.330 -2.149 0.061 0.035 0.005 0.027 -0.0155 -0.0004 0.0035 0.0002
H16 4.138 -0.906 1.495 0.014 0.013 0.009 -0.0048 -0.0054 0.0003 0.0001
H17 -0.476 -2.925 4.498 0.018 0.004 -0.013 -0.0184 -0.0046 0.0009 0.0002
H18 2.664 -2.204 5.816 0.028 -0.056 0.014 -0.0197 0.0061 -0.0183 0.0006

Sum of the work: 0.0134 hartree. Energy above the relaxed shape: 0.0138 hartree

CP(C)CO/C=C\c1ccc(C(F)(F)F)cc1

atom x y z dx dy dz Fx Fy Fz work
C1 1.146 6.086 -1.675 0.000 0.000 0.000 -0.0004 -0.0001 0.0002 0.0000
P2 -1.085 7.242 0.715 0.000 0.000 0.000 0.0000 -0.0001 -0.0005 0.0000
C3 0.153 5.587 3.497 0.000 0.000 0.000 0.0003 -0.0007 -0.0004 0.0000
C4 -3.804 5.184 -0.052 0.000 0.000 0.000 0.0003 0.0006 -0.0006 0.0000
O5 -3.230 2.547 -0.203 0.000 0.000 0.000 -0.0002 -0.0005 0.0007 0.0000
C6 -3.859 1.141 1.833 0.000 0.000 0.000 0.0001 0.0008 -0.0006 0.0000
C7 -2.977 -1.195 2.266 0.000 0.000 0.000 0.0001 -0.0010 0.0004 0.0000
C8 -1.142 -2.647 0.807 0.000 0.000 0.000 -0.0009 0.0001 0.0012 0.0000
C9 -0.249 -4.917 1.838 0.000 0.000 0.000 0.0014 0.0001 -0.0010 0.0000
C10 1.528 -6.381 0.585 0.000 0.000 0.000 0.0000 -0.0041 0.0009 0.0000
C11 2.439 -5.597 -1.749 0.000 0.000 0.000 -0.0016 0.0015 -0.0206 0.0000
C12 4.429 -7.090 -3.097 0.000 0.000 0.000 0.0068 -0.0097 -0.0300 0.0000
F13 4.549 -9.478 -2.284 0.000 0.000 0.000 -0.0027 0.0182 -0.0227 0.0000
F14 6.736 -6.086 -2.767 0.000 0.000 0.000 -0.0208 -0.0091 -0.0208 0.0000
F15 3.906 -7.185 -6.343 -0.120 -0.022 -0.749 0.0163 0.0031 0.0945 0.0364
C16 1.559 -3.362 -2.819 0.000 0.000 0.000 0.0001 0.0026 -0.0009 0.0000
C17 -0.212 -1.899 -1.559 0.000 0.000 0.000 0.0011 0.0001 -0.0011 0.0000
H18 2.990 6.931 -1.325 0.000 0.000 0.000 0.0000 0.0000 -0.0001 0.0000
H19 1.323 4.034 -1.623 0.000 0.000 0.000 0.0000 0.0003 0.0000 0.0000
H20 0.523 6.675 -3.547 0.000 0.000 0.000 0.0002 -0.0001 0.0002 0.0000
H21 1.943 6.457 4.025 0.000 0.000 0.000 0.0001 0.0000 0.0001 0.0000
H22 -1.142 5.801 5.081 0.000 0.000 0.000 -0.0003 0.0001 0.0004 0.0000
H23 0.466 3.581 3.137 0.000 0.000 0.000 0.0000 0.0006 0.0001 0.0000
H24 -4.513 5.740 -1.905 0.000 0.000 0.000 0.0001 -0.0002 0.0003 0.0000
H25 -5.308 5.503 1.325 0.000 0.000 0.000 -0.0002 -0.0001 0.0003 0.0000
H26 -5.179 2.013 3.137 0.000 0.000 0.000 0.0002 -0.0002 -0.0003 0.0000
H27 -3.701 -2.087 3.958 0.000 0.000 0.000 0.0002 0.0002 -0.0003 0.0000
H28 -0.960 -5.536 3.652 0.000 0.000 0.000 0.0004 -0.0001 0.0000 0.0000
H29 2.197 -8.122 1.413 0.000 0.000 0.000 -0.0004 -0.0002 0.0003 0.0000
H30 2.250 -2.773 -4.649 0.000 0.000 0.000 -0.0001 -0.0014 0.0000 0.0000
H31 -0.898 -0.183 -2.417 0.000 0.000 0.000 0.0002 -0.0005 0.0002 0.0000

Sum of the work: 0.0364 hartree. Energy above the relaxed shape: 0.0541 hartree

CO[C@@H]1NC(=O)[C@H]1CO

atom x y z dx dy dz Fx Fy Fz work
C1 -1.626 -4.126 -3.014 0.040 -0.107 0.048 -0.0132 0.0606 -0.0212 0.0040
O2 -0.840 -3.120 -0.645 -0.030 0.095 0.017 0.0027 -0.0566 -0.0154 0.0029
C3 -0.425 -0.638 -0.736 -0.029 -0.009 -0.159 -0.0114 0.0200 0.0920 0.0072
N4 1.750 0.387 -1.744 -0.124 0.116 0.157 -0.0237 -0.0465 -0.2007 0.0170
C5 2.810 1.280 0.121 -0.089 -0.072 -0.099 0.0223 0.0401 0.1381 0.0093
O6 4.545 2.637 0.450 -0.078 -0.168 -0.085 0.0538 0.0361 0.0004 0.0051
C7 0.793 0.358 2.054 -0.027 0.113 0.142 0.0199 -0.0437 -0.1179 0.0111
C8 -0.483 2.205 3.371 0.074 -0.012 -0.086 -0.0525 0.0811 0.0499 0.0046
O9 -1.061 4.502 1.997 0.132 0.137 0.012 -0.0605 -0.0430 0.0032 0.0069
H10 -2.039 -6.044 -3.014 0.029 -0.019 -0.093 -0.0036 -0.0339 0.0135 0.0004
H11 -0.227 -3.764 -4.505 -0.012 -0.043 -0.005 0.0020 -0.0019 0.0050 0.0000
H12 -3.377 -3.067 -3.635 0.009 -0.057 -0.026 0.0139 -0.0119 0.0058 -0.0003
H13 -2.090 0.386 -1.020 0.001 -0.032 0.109 -0.0279 0.0187 -0.0178 0.0013
H14 2.165 0.734 -3.683 0.047 -0.071 0.028 -0.0048 -0.0069 0.0395 -0.0007
H15 1.448 -1.177 3.058 0.012 0.175 0.005 0.0093 -0.0344 0.0254 0.0029
H16 -2.336 1.575 4.161 -0.006 0.122 -0.004 0.0132 0.0037 -0.0086 -0.0002
H17 0.607 2.852 4.953 0.000 0.103 -0.122 0.0089 -0.0032 0.0155 0.0011
H18 0.300 5.483 1.595 -0.035 0.189 -0.079 0.0516 0.0217 -0.0066 -0.0014

Sum of the work: 0.0711 hartree. Energy above the relaxed shape: 0.0680 hartree

O[SiH2]OCS

atom x y z dx dy dz Fx Fy Fz work
O1 -0.101 3.222 -2.325 0.053 -0.097 0.048 0.0201 0.0340 -0.0067 0.0013
Si2 1.883 1.138 -1.532 -0.017 -0.050 -0.002 0.0277 0.0013 0.0043 0.0003
O3 1.440 0.073 1.300 0.008 0.009 -0.031 0.0027 -0.0064 0.0119 0.0002
C4 -0.167 -1.938 1.778 0.057 -0.003 -0.046 -0.0085 0.0035 0.0321 0.0010
S5 -3.428 -1.361 0.904 0.037 0.026 0.091 -0.0096 0.0010 -0.0058 0.0004
H6 -1.775 2.804 -2.494 0.096 0.050 -0.021 -0.0442 -0.0107 -0.0044 0.0023
H7 1.846 -0.988 -3.225 -0.009 0.004 0.048 0.0000 -0.0122 -0.0093 0.0002
H8 4.315 2.456 -1.429 -0.030 -0.017 0.038 0.0009 -0.0015 -0.0018 0.0000
H9 -0.189 -2.279 3.843 0.019 0.013 -0.001 0.0043 0.0002 -0.0130 0.0000
H10 0.393 -3.663 0.828 0.054 -0.013 0.001 -0.0007 -0.0027 -0.0048 0.0000
H11 -3.985 0.547 2.513 -0.037 0.093 0.035 0.0071 -0.0065 -0.0024 0.0005

Sum of the work: 0.0062 hartree. Energy above the relaxed shape: 0.0062 hartree